Geometry of Nc1ccc2cc(O)c(C(=O)O)cc2n1, C10H8N2O3, computed (isolated molecules, Å, at the energy minimum)

Rotational constants (GHz): 1.396, 0.368, 0.291

23
Nc1ccc2cc(O)c(C(=O)O)cc2n1
H -1.36 1.84 3.42
H -0.34 3.95 2.78
C 0.03 0.62 0.09
H 0.97 0.92 -1.81
H 0.25 4.22 1.22
H 0.28 -3.54 -1.80
C 0.50 -1.15 -1.50
H -1.00 -2.44 1.26
N -0.37 3.70 1.81
N 0.10 1.95 0.39
O 1.06 -2.76 -3.17
O 1.56 -0.62 -3.54
C 1.05 -1.60 -2.79
C -0.97 1.45 2.49
C 0.54 0.18 -1.14
H -1.47 -0.57 2.90
C -0.39 2.34 1.54
C -0.57 -1.70 0.59
C -1.04 0.13 2.20
C -0.53 -0.35 0.96
O -0.12 -3.43 -0.92
H 1.89 -1.04 -4.35
C -0.06 -2.12 -0.62